## Computed effects of one substituent (gas phase, 298.15 K, ±0.5 kcal/mol)

### Bond dissociation enthalpy

| substituent | molecule | product | bond dissociation enthalpy (kcal/mol) |
| --- | --- | --- | --- |
| dimethylamino | CN(C)C(C=O)CO | CN(C)[CH]CO + [CH]=O | 73.6 |
| 4-pyridyl | O=CC(CO)c1ccncc1 | [CH]=O + OC[CH]c1ccncc1 | 73.7 |
| acetyl | CC(=O)C(C=O)CO | CC(=O)[CH]CO + [CH]=O | 75.1 |
| chloro | O=CC(Cl)CO | [CH]=O + OC[CH]Cl | 81.1 |
| fluoro | O=CC(F)CO | [CH]=O + OC[CH]F | 82.3 |
| carboxymethyl | O=CC(CO)CC(=O)O | [CH]=O + O=C(O)C[CH]CO | 82.6 |
| 2-hydroxyethyl | O=CC(CO)CCO | [CH]=O + OC[CH]CCO | 83.5 |
| methyl | CC(C=O)CO | C[CH]CO + [CH]=O | 83.9 |
| H | O=CCCO | [CH]=O + [CH2]CO | 85.7 |

| substituent | molecule | product | bond dissociation enthalpy (kcal/mol) |
| --- | --- | --- | --- |
| methylsulfonyl | CS(=O)(=O)CCCCCC#N | CS(=O)(=O)CCCC[CH]C#N + [H] | 92.0 |
| methoxycarbonyl | COC(=O)CCCCCC#N | COC(=O)CCCC[CH]C#N + [H] | 92.3 |
| formyl | N#CCCCCCC=O | N#C[CH]CCCCC=O + [H] | 92.3 |
| hydroxymethyl | N#CCCCCCCO | N#C[CH]CCCCCO + [H] | 92.4 |
| fluoro | N#CCCCCCF | N#C[CH]CCCCF + [H] | 92.6 |
| cyclopropyl | N#CCCCCCC1CC1 | N#C[CH]CCCCC1CC1 + [H] | 92.6 |
| amino | N#CCCCCCN | N#C[CH]CCCCN + [H] | 92.7 |
| H | CCCCCC#N | CCCC[CH]C#N + [H] | 92.8 |
| chloro | N#CCCCCCCl | N#C[CH]CCCCCl + [H] | 92.9 |
| hydroxy | N#CCCCCCO | N#C[CH]CCCCO + [H] | 93.2 |
| nitro | N#CCCCCC[N+](=O)[O-] | N#C[CH]CCCC[N+](=O)[O-] + [H] | 93.4 |
| mercapto | N#CCCCCCS | N#C[CH]CCCCS + [H] | 93.4 |

### Deprotonation enthalpy

| substituent | molecule | product | deprotonation enthalpy (kcal/mol) |
| --- | --- | --- | --- |
| carbamoyl | NC(=O)c1cccc(NC(=O)CC(F)(F)F)c1 | NC(=O)c1cccc(NC(=O)[CH-]C(F)(F)F)c1 | 342.5 |
| trifluoromethyl | O=C(CC(F)(F)F)Nc1cccc(C(F)(F)F)c1 | O=C([CH-]C(F)(F)F)Nc1cccc(C(F)(F)F)c1 | 342.8 |
| bromo | O=C(CC(F)(F)F)Nc1cccc(Br)c1 | O=C([CH-]C(F)(F)F)Nc1cccc(Br)c1 | 344.1 |
| carboxy | O=C(CC(F)(F)F)Nc1cccc(C(=O)O)c1 | O=C([CH-]C(F)(F)F)Nc1cccc(C(=O)O)c1 | 344.8 |
| acetamido | CC(=O)Nc1cccc(NC(=O)CC(F)(F)F)c1 | CC(=O)Nc1cccc(NC(=O)[CH-]C(F)(F)F)c1 | 344.9 |
| methoxycarbonyl | COC(=O)c1cccc(NC(=O)CC(F)(F)F)c1 | COC(=O)c1cccc(NC(=O)[CH-]C(F)(F)F)c1 | 346.7 |
| aminomethyl | NCc1cccc(NC(=O)CC(F)(F)F)c1 | NCc1cccc(NC(=O)[CH-]C(F)(F)F)c1 | 346.9 |
| methylthio | CSc1cccc(NC(=O)CC(F)(F)F)c1 | CSc1cccc(NC(=O)[CH-]C(F)(F)F)c1 | 347.2 |
| vinyl | C=Cc1cccc(NC(=O)CC(F)(F)F)c1 | C=Cc1cccc(NC(=O)[CH-]C(F)(F)F)c1 | 347.2 |
| hydroxy | O=C(CC(F)(F)F)Nc1cccc(O)c1 | O=C([CH-]C(F)(F)F)Nc1cccc(O)c1 | 347.6 |
| ethyl | CCc1cccc(NC(=O)CC(F)(F)F)c1 | CCc1cccc(NC(=O)[CH-]C(F)(F)F)c1 | 349.9 |
| dimethylamino | CN(C)c1cccc(NC(=O)CC(F)(F)F)c1 | CN(C)c1cccc(NC(=O)[CH-]C(F)(F)F)c1 | 350.6 |